# Calculated electron affinities of radicals (isolated molecules, 298.15 K, ±0.03 eV)

radical,anion,electron affinity (eV)
O=C[CH]Cc1cccc(Cc2ccccc2)c1,O=C[CH-]Cc1cccc(Cc2ccccc2)c1,2.140